**Conformers, calculated (isolated molecules, atoms numbered as in the SMILES, hydrogens last, ±0.1 kcal/mol)**

NC(=O)[C@H](O)[C@@H](O)CCc1ccccc1

conformer	shape	relative energy (kcal/mol)
1	H16-N1-C2-O3 168°; N1-C2-C4-O5 179°; C2-C4-O5-H19 4°; C2-C4-C6-O7 -72°; C4-C6-O7-H21 -180°; hydrogen bond N1-H···O7 2.07 Å; hydrogen bond O5-H···O3 1.94 Å	0.00
2	H16-N1-C2-O3 -176°; N1-C2-C4-O5 -155°; C2-C4-O5-H19 -21°; C2-C4-C6-O7 168°; C4-C6-O7-H21 -44°; hydrogen bond O5-H···O3 2.00 Å; hydrogen bond O7-H···O5 2.11 Å	1.46
3	H16-N1-C2-O3 168°; N1-C2-C4-O5 178°; C2-C4-O5-H19 8°; C2-C4-C6-O7 60°; C4-C6-O7-H21 49°; hydrogen bond O5-H···O3 1.92 Å; hydrogen bond O7-H···O5 2.30 Å	1.68
4	H16-N1-C2-O3 -174°; N1-C2-C4-O5 -26°; C2-C4-O5-H19 -82°; C2-C4-C6-O7 64°; C4-C6-O7-H21 -78°	2.13
5	H16-N1-C2-O3 -177°; N1-C2-C4-O5 -156°; C2-C4-O5-H19 -20°; C2-C4-C6-O7 170°; C4-C6-O7-H21 -45°; hydrogen bond O5-H···O3 2.01 Å; hydrogen bond O7-H···O5 2.13 Å	3.16

CP(C)[C@H](O)C(=O)CS

conformer	shape	relative energy (kcal/mol)
1	C1-P2-C4-O5 52°; P2-C4-O5-H17 -120°; P2-C4-C6-O7 120°; C4-C6-C8-S9 103°; C6-C8-S9-H20 -80°; hydrogen bond O5-H···O7 1.98 Å	0.00
2	C1-P2-C4-O5 53°; P2-C4-O5-H17 -119°; P2-C4-C6-O7 120°; C4-C6-C8-S9 -42°; C6-C8-S9-H20 79°; hydrogen bond O5-H···O7 1.98 Å	0.04
3	C1-P2-C4-O5 52°; P2-C4-O5-H17 -120°; P2-C4-C6-O7 120°; C4-C6-C8-S9 -142°; C6-C8-S9-H20 -44°; hydrogen bond O5-H···O7 1.99 Å	0.43
4	C1-P2-C4-O5 84°; P2-C4-O5-H17 40°; P2-C4-C6-O7 -79°; C4-C6-C8-S9 -157°; C6-C8-S9-H20 -31°	2.72

CN(CCCl)C(=O)Cc1ccc(N)cc1

conformer	shape	relative energy (kcal/mol)
1	C1-N2-C3-C4 -71°; N2-C3-C4-Cl5 178°; C1-N2-C6-O7 -2°; N2-C6-C8-C9 -75°; C6-C8-C9-C10 -51°	0.00
2	C1-N2-C3-C4 -97°; N2-C3-C4-Cl5 64°; C1-N2-C6-O7 173°; N2-C6-C8-C9 75°; C6-C8-C9-C10 -130°	0.31
3	C1-N2-C3-C4 -110°; N2-C3-C4-Cl5 64°; C1-N2-C6-O7 -175°; N2-C6-C8-C9 -72°; C6-C8-C9-C10 -46°	0.38
4	C1-N2-C3-C4 -87°; N2-C3-C4-Cl5 177°; C1-N2-C6-O7 169°; N2-C6-C8-C9 76°; C6-C8-C9-C10 -132°	1.11
5	C1-N2-C3-C4 -102°; N2-C3-C4-Cl5 176°; C1-N2-C6-O7 -178°; N2-C6-C8-C9 -69°; C6-C8-C9-C10 -45°	1.30

CN(C)CC(=O)c1nc(NN)n[nH]1

conformer	shape	relative energy (kcal/mol)
1	C1-N2-C4-C5 72°; N2-C4-C5-O6 -2°; C4-C5-C7-N8 0°; N8-C9-N10-N11 -163°; C9-N10-N11-H23 31°	0.00
2	C1-N2-C4-C5 66°; N2-C4-C5-O6 2°; C4-C5-C7-N8 2°; N8-C9-N10-N11 -163°; C9-N10-N11-H23 -85°	0.11
3	C1-N2-C4-C5 156°; N2-C4-C5-O6 95°; C4-C5-C7-N8 -10°; N8-C9-N10-N11 163°; C9-N10-N11-H23 85°	0.23
4	C1-N2-C4-C5 68°; N2-C4-C5-O6 -139°; C4-C5-C7-N8 168°; N8-C9-N10-N11 22°; C9-N10-N11-H23 28°; hydrogen bond N13-H···N2 2.08 Å	0.94
5	C1-N2-C4-C5 157°; N2-C4-C5-O6 96°; C4-C5-C7-N8 -10°; N8-C9-N10-N11 26°; C9-N10-N11-H23 -84°	0.95